Calculated positions (Å), a relaxed molecule. Atoms in no particular order

O1: at (-1.323, 2.646, -0.560)
H2: at (-0.335, 3.916, 1.472)
H3: at (-0.551, 1.373, 1.645)
H4: at (-1.518, 1.862, -1.083)
H5: at (-0.144, -4.894, -0.874)
H6: at (0.236, 4.626, -0.056)
H7: at (1.155, 1.252, 1.243)
H8: at (0.694, 2.382, -0.949)
C9: at (0.328, 3.779, 0.619)
H10: at (1.304, -1.320, 0.960)
O11: at (-1.385, -2.986, 0.356)
C12: at (-0.135, -0.012, 0.103)
O13: at (0.575, -2.950, -0.744)
H14: at (-0.215, -1.225, 1.859)
C15: at (-0.306, -2.495, 0.154)
F16: at (1.634, 3.727, 1.087)
C17: at (0.152, 1.288, 0.811)
H18: at (0.917, -4.311, -2.190)
C19: at (0.102, -4.057, -1.523)
O20: at (-0.628, -0.051, -1.003)
C21: at (0.219, -1.277, 0.862)
H22: at (-0.781, -3.764, -2.083)
C23: at (0.005, 2.492, -0.105)

SMILES: COC(=O)CC(=O)C[C@@H](O)CF